Enthalpies of isomers (computed, gas phase, 298.15 K)

**C5H6ClNO (±0.18 kcal/mol)**

isomer: relative enthalpy (kcal/mol)
C#C/C(CCCl)=N\O: 0.0
C#C/C(CCCl)=N/O: 0.5

**C11H13FO2 (±0.6 kcal/mol)**

CC(C)COC(=O)c1cccc(F)c1: 0.0
CC(=O)O[C@H](CF)Cc1ccccc1: 1.1
Cc1ccc([C@H](O)CC(=O)CF)cc1: 13.6
O=C[C@H](CCCO)c1ccc(F)cc1: 19.9
O=C[C@H](CCO)Cc1ccc(F)cc1: 20.6

**C11H13NO3 (±0.2 kcal/mol)**

O=[N+]([O-])c1ccc([C@H]2C[C@@H]2CCO)cc1: 0.0
O=[N+]([O-])c1ccc([C@H]2C[C@H]2CCO)cc1: 1.2

**C15H21NO (±0.7 kcal/mol)**

CC(C)(C)N1C[C@H](Cc2ccccc2)CC1=O: 0.0
CNC1(CC(=O)c2ccccc2)CCCCC1: 16.6
CN(C)[C@H]1CCC(=O)[C@@H](Cc2ccccc2)C1: 23.7
C=CO[C@H](/C=C/C(C)(C)C)c1ccc(N)cc1: 43.4

**C10H19NO (±0.5 kcal/mol)**

CC(C)(C)[C@H]1CCC(=O)[C@@H](N)C1: 0.0
CC(C)[C@H]1CCC(=O)[C@@H](CN)C1: 1.6
CC(C)(C)[C@H]1CC[C@H](CN)C1=O: 1.9
CC(C)[C@H]1C[C@@H](CN)CCC1=O: 2.5
CC[C@H]1CCC(=O)[C@H](N(C)C)C1: 14.5
CC(C)[C@H]1CC[C@H](N(C)C)C1=O: 17.0

**C8H18N2O3S (±0.2 kcal/mol)**

CS(=O)(=O)COCC[C@H]1C[C@@H](CN)N1: 0.0
CS(=O)(=O)COCC[C@H]1C[C@H](CN)N1: 2.9